Computed forces (±0.2 kcal/mol/Å), one bond to hydrogen stretched or pressed. Atoms in the order of the SMILES, hydrogens last

molecule	bond	relaxed length (Å)	length (Å)	force on H, away from its neighbour (kcal/mol/Å)	energy above the relaxed shape (kcal/mol)
NCC(=O)/C=C/Br	C2–H11	1.093	1.007	83.0	3.3